## Calculated heats of reaction (gas phase, 298.15 K, ±2 kJ/mol)

reaction: heat of reaction (kJ/mol); ΔG (kJ/mol)
CC(N)C(=O)NCC=O + ClCl (chlorine) = NC(CCl)C(=O)NCC=O + Cl (hydrogen chloride): -121; -118
CC(N)C(=O)NCC=O + C (methane) = CC (ethane) + NCC(=O)NCC=O: 24; 19
CC(N)C(=O)NCC=O + O (water) = CC(N)C(=O)O (alanine) + NCC=O: 33; 25
CC(N)C(=O)NCC=O + O (water) = CC(N)C(=O)NCC(O)O: -41; 10
O=C1CC1C(F)F + ClCl (chlorine) = O=C1CC1C(F)(F)Cl + Cl (hydrogen chloride): -122; -118
O=C1CC1C(F)F + C (methane) = CC1CC1=O + FCF: 27; 20
O=C1CC1C(F)F + ClCl (chlorine) = O=C1C(Cl)C1C(F)F + Cl (hydrogen chloride): -98; -97
O=C1CC1C(F)F + O (water) = OC1(O)CC1C(F)F: -79; -30